Conformers, computed (gas phase, atoms numbered as in the SMILES, hydrogens last, from a machine-learned potential, ±0.004 eV)

C=C[C@@H](c1nnns1)[C@@H]1C[C@H](N(C)C)C[C@@H]1OC(F)(F)F:

{"conformer": "1", "shape": "C1-C2-C3-C4 122°; C2-C3-C4-N5 69°; C2-C3-C9-C10 -178°; C10-C11-N12-C13 177°; C15-C16-O17-C18 91°", "relative_energy_ev": 0.000}
{"conformer": "2", "shape": "C1-C2-C3-C4 112°; C2-C3-C4-N5 166°; C2-C3-C9-C10 46°; C10-C11-N12-C13 -178°; C15-C16-O17-C18 92°", "relative_energy_ev": 0.031}
{"conformer": "3", "shape": "C1-C2-C3-C4 118°; C2-C3-C4-N5 -133°; C2-C3-C9-C10 -178°; C10-C11-N12-C13 177°; C15-C16-O17-C18 91°", "relative_energy_ev": 0.048}
{"conformer": "4", "shape": "C1-C2-C3-C4 -20°; C2-C3-C4-N5 89°; C2-C3-C9-C10 174°; C10-C11-N12-C13 165°; C15-C16-O17-C18 94°", "relative_energy_ev": 0.064}
{"conformer": "5", "shape": "C1-C2-C3-C4 -103°; C2-C3-C4-N5 -142°; C2-C3-C9-C10 -179°; C10-C11-N12-C13 178°; C15-C16-O17-C18 94°", "relative_energy_ev": 0.080}

C=C[C@@H](c1nnns1)[C@@H]1C[C@H](N(C)C)C[C@H]1OC(F)(F)F:

{"conformer": "1", "shape": "C1-C2-C3-C4 127°; C2-C3-C4-N5 50°; C2-C3-C9-C10 -64°; C10-C11-N12-C13 178°; C15-C16-O17-C18 -91°", "relative_energy_ev": 0.000}
{"conformer": "2", "shape": "C1-C2-C3-C4 -114°; C2-C3-C4-N5 -131°; C2-C3-C9-C10 -174°; C10-C11-N12-C13 60°; C15-C16-O17-C18 -91°", "relative_energy_ev": 0.017}
{"conformer": "3", "shape": "C1-C2-C3-C4 114°; C2-C3-C4-N5 159°; C2-C3-C9-C10 -68°; C10-C11-N12-C13 163°; C15-C16-O17-C18 -153°", "relative_energy_ev": 0.035}
{"conformer": "4", "shape": "C1-C2-C3-C4 -15°; C2-C3-C4-N5 117°; C2-C3-C9-C10 -57°; C10-C11-N12-C13 -178°; C15-C16-O17-C18 -152°", "relative_energy_ev": 0.042}
{"conformer": "5", "shape": "C1-C2-C3-C4 8°; C2-C3-C4-N5 -116°; C2-C3-C9-C10 179°; C10-C11-N12-C13 -180°; C15-C16-O17-C18 -89°", "relative_energy_ev": 0.043}

C=C[C@@H](c1nnns1)[C@H]1C[C@@H](N(C)C)C[C@@H]1OC(F)(F)F:

{"conformer": "1", "shape": "C1-C2-C3-C4 115°; C2-C3-C4-N5 -124°; C2-C3-C9-C10 61°; C10-C11-N12-C13 178°; C15-C16-O17-C18 96°", "relative_energy_ev": 0.000}
{"conformer": "2", "shape": "C1-C2-C3-C4 129°; C2-C3-C4-N5 37°; C2-C3-C9-C10 -62°; C10-C11-N12-C13 178°; C15-C16-O17-C18 152°", "relative_energy_ev": 0.016}
{"conformer": "3", "shape": "C1-C2-C3-C4 -8°; C2-C3-C4-N5 86°; C2-C3-C9-C10 177°; C10-C11-N12-C13 176°; C15-C16-O17-C18 96°", "relative_energy_ev": 0.017}
{"conformer": "4", "shape": "C1-C2-C3-C4 119°; C2-C3-C4-N5 75°; C2-C3-C9-C10 180°; C10-C11-N12-C13 177°; C15-C16-O17-C18 96°", "relative_energy_ev": 0.020}
{"conformer": "5", "shape": "C1-C2-C3-C4 123°; C2-C3-C4-N5 72°; C2-C3-C9-C10 70°; C10-C11-N12-C13 177°; C15-C16-O17-C18 99°", "relative_energy_ev": 0.025}

ClC/C=C/C=C/C=C/Br:

{"conformer": "1", "shape": "Cl1-C2-C3-C4 117°; C3-C4-C5-C6 -179°; C5-C6-C7-C8 -180°", "relative_energy_ev": 0.000}
{"conformer": "2", "shape": "Cl1-C2-C3-C4 -1°; C3-C4-C5-C6 -180°; C5-C6-C7-C8 -180°", "relative_energy_ev": 0.030}
{"conformer": "3", "shape": "Cl1-C2-C3-C4 116°; C3-C4-C5-C6 30°; C5-C6-C7-C8 180°", "relative_energy_ev": 0.131}
{"conformer": "4", "shape": "Cl1-C2-C3-C4 -117°; C3-C4-C5-C6 180°; C5-C6-C7-C8 -32°", "relative_energy_ev": 0.133}
{"conformer": "5", "shape": "Cl1-C2-C3-C4 -118°; C3-C4-C5-C6 28°; C5-C6-C7-C8 180°", "relative_energy_ev": 0.133}

ClC/C=C/C=C/C=C\Br:

{"conformer": "1", "shape": "Cl1-C2-C3-C4 118°; C3-C4-C5-C6 -179°; C5-C6-C7-C8 -179°", "relative_energy_ev": 0.000}
{"conformer": "2", "shape": "Cl1-C2-C3-C4 0°; C3-C4-C5-C6 -179°; C5-C6-C7-C8 -180°", "relative_energy_ev": 0.034}
{"conformer": "3", "shape": "Cl1-C2-C3-C4 118°; C3-C4-C5-C6 -27°; C5-C6-C7-C8 -180°", "relative_energy_ev": 0.132}
{"conformer": "4", "shape": "Cl1-C2-C3-C4 116°; C3-C4-C5-C6 28°; C5-C6-C7-C8 -180°", "relative_energy_ev": 0.135}
{"conformer": "5", "shape": "Cl1-C2-C3-C4 116°; C3-C4-C5-C6 179°; C5-C6-C7-C8 -22°", "relative_energy_ev": 0.174}

ClC/C=C/C=C\C=C\Br:

{"conformer": "1", "shape": "Cl1-C2-C3-C4 -118°; C3-C4-C5-C6 179°; C5-C6-C7-C8 -180°", "relative_energy_ev": 0.000}
{"conformer": "2", "shape": "Cl1-C2-C3-C4 0°; C3-C4-C5-C6 180°; C5-C6-C7-C8 -180°", "relative_energy_ev": 0.024}
{"conformer": "3", "shape": "Cl1-C2-C3-C4 116°; C3-C4-C5-C6 43°; C5-C6-C7-C8 -175°", "relative_energy_ev": 0.123}
{"conformer": "4", "shape": "Cl1-C2-C3-C4 116°; C3-C4-C5-C6 -175°; C5-C6-C7-C8 44°", "relative_energy_ev": 0.128}
{"conformer": "5", "shape": "Cl1-C2-C3-C4 116°; C3-C4-C5-C6 -41°; C5-C6-C7-C8 173°", "relative_energy_ev": 0.131}